Calculated bond dissociation enthalpy by substituent (isolated molecules, 298.15 K, from a machine-learned potential, ±3 kJ/mol)

{"substituent": "formyl", "molecule": "CC(COc1ccccc1)OC(=O)CC=O", "product": "CC(COc1ccccc1)O[C]=O + [CH2]C=O", "bond_dissociation_enthalpy_kj_per_mol": 354}
{"substituent": "bromo", "molecule": "CC(COc1ccccc1)OC(=O)CBr", "product": "CC(COc1ccccc1)O[C]=O + [CH2]Br", "bond_dissociation_enthalpy_kj_per_mol": 374}
{"substituent": "trifluoromethyl", "molecule": "CC(COc1ccccc1)OC(=O)CC(F)(F)F", "product": "CC(COc1ccccc1)O[C]=O + [CH2]C(F)(F)F", "bond_dissociation_enthalpy_kj_per_mol": 391}
{"substituent": "H", "molecule": "CC(=O)OC(C)COc1ccccc1", "product": "[CH3] + CC(COc1ccccc1)O[C]=O", "bond_dissociation_enthalpy_kj_per_mol": 396}
{"substituent": "dihydroxyboryl", "molecule": "CC(COc1ccccc1)OC(=O)CB(O)O", "product": "CC(COc1ccccc1)O[C]=O + [CH2]B(O)O", "bond_dissociation_enthalpy_kj_per_mol": 399}
{"substituent": "2-hydroxyethyl", "molecule": "CC(COc1ccccc1)OC(=O)CCCO", "product": "CC(COc1ccccc1)O[C]=O + [CH2]CCO", "bond_dissociation_enthalpy_kj_per_mol": 404}